One bond to hydrogen stretched or pressed, calculated positions (Å) and forces (eV/Å, ±0.009). Atoms in the order of the SMILES, hydrogens last

molecule                               bond     relaxed length (Å)  length (Å)  force on H, away from its neighbour (eV/Å)  energy above the relaxed shape (eV)
C[S@](=O)[C@@H]1NC(=O)[C@@H]1C(C)(C)C  C11–H24  1.089               1.002       3.756                                       0.151
C#CC[C@H]1C(=O)OC[C@H]1N(C)C           C8–H18   1.091               1.005       3.603                                       0.142
COC(=O)COP(=O)(O)O                     O10–H17  0.961               1.153       -5.380                                      0.642
C=CC/C=C/[C@H]1C[C@H]1C#N              C7–H20   1.079               1.187       -2.776                                      0.164

C[S@](=O)[C@@H]1NC(=O)[C@@H]1C(C)(C)C:

atom  x (Å)   y (Å)   z (Å)   Fx (eV/Å)  Fy (eV/Å)  Fz (eV/Å)
C1    2.056   1.299   2.656   -0.006     0.030      -0.023
S2    0.893   0.099   1.995   0.001      -0.022     0.011
O3    1.457   -1.237  2.308   -0.017     0.004      -0.021
C4    1.335   0.402   0.252   0.034      -0.002     0.004
N5    1.155   1.775   -0.190  0.006      -0.004     -0.001
C6    0.402   1.443   -1.301  -0.037     0.028      -0.060
O7    -0.026  2.111   -2.201  0.033      -0.038     0.054
C8    0.385   -0.044  -0.911  -0.037     0.017      0.019
C9    -0.991  -0.701  -0.741  0.001      0.002      -0.089
C10   -1.554  -0.875  -2.155  -0.025     0.021      -0.002
C11   -0.849  -2.073  -0.089  -1.289     -0.224     -3.280
C12   -1.956  0.177   0.056   0.003      -0.011     0.002
H13   2.044   1.165   3.735   -0.002     -0.002     0.007
H14   1.730   2.308   2.408   0.009      -0.020     0.006
H15   3.050   1.085   2.266   -0.004     -0.004     0.005
H16   2.349   -0.001  0.167   -0.018     0.006      0.001
H17   1.756   2.574   -0.061  0.001      0.005      0.003
H18   0.961   -0.624  -1.634  0.007      -0.015     -0.014
H19   -2.550  -1.316  -2.103  0.017      0.001      0.000
H20   -1.625  0.082   -2.671  0.000      -0.003     0.001
H21   -0.922  -1.539  -2.747  0.004      -0.001     0.002
H22   -1.824  -2.560  -0.048  -0.010     -0.007     -0.064
H23   -0.180  -2.709  -0.671  -0.027     -0.005     -0.066
H24   -0.485  -2.022  0.843   1.362      0.229      3.493
H25   -1.628  0.327   1.082   -0.001     0.004      0.010
H26   -2.077  1.153   -0.416  -0.003     0.003      -0.001
H27   -2.935  -0.302  0.086   -0.004     0.004      0.001

C#CC[C@H]1C(=O)OC[C@H]1N(C)C:

atom  x (Å)   y (Å)   z (Å)   Fx (eV/Å)  Fy (eV/Å)  Fz (eV/Å)
C1    -2.340  2.893   -0.003  0.035      -0.009     0.005
C2    -1.190  2.537   0.059   -0.032     0.012      -0.009
C3    0.196   2.077   0.094   -0.005     -0.004     0.014
C4    0.419   0.940   -0.891  0.000      -0.031     0.015
C5    1.871   0.540   -1.058  0.027      -0.043     -0.006
O6    2.849   1.217   -0.926  -0.018     0.005      -0.001
O7    1.929   -0.769  -1.409  0.066      0.080      0.027
C8    0.604   -1.331  -1.443  1.009      0.076      3.268
C9    -0.279  -0.391  -0.609  0.022      0.008      0.071
N10   -0.372  -0.698  0.809   0.006      -0.001     0.027
C11   0.899   -0.970  1.463   -0.009     -0.005     -0.006
C12   -1.307  -1.781  1.055   0.004      0.000      -0.021
H13   -3.349  3.220   -0.041  -0.002     0.002      -0.001
H14   0.439   1.751   1.104   -0.003     -0.002     -0.007
H15   0.871   2.894   -0.160  0.007      0.009      0.000
H16   0.097   1.268   -1.884  -0.006     0.014      -0.017
H17   0.669   -2.340  -1.044  0.004      0.008      0.076
H18   0.298   -1.372  -2.399  -1.086     -0.132     -3.433
H19   -1.297  -0.380  -0.994  -0.009     -0.001     -0.009
H20   1.398   -1.876  1.091   -0.005     0.002      -0.006
H21   1.588   -0.137  1.345   0.004      0.012      -0.004
H22   0.717   -1.101  2.528   -0.007     -0.001     0.004
H23   -2.277  -1.532  0.627   0.003      -0.004     0.007
H24   -1.429  -1.911  2.129   -0.001     0.002      0.002
H25   -0.977  -2.744  0.636   -0.003     0.006      0.005

COC(=O)COP(=O)(O)O:

atom  x (Å)   y (Å)   z (Å)   Fx (eV/Å)  Fy (eV/Å)  Fz (eV/Å)
C1    -2.686  -0.854  -1.459  -0.001     0.020      0.011
O2    -1.614  -1.325  -0.625  -0.009     0.008      -0.003
C3    -0.834  -0.375  -0.127  0.031      -0.032     0.011
O4    -1.000  0.808   -0.310  -0.025     0.017      -0.009
C5    0.300   -0.979  0.672   -0.023     -0.012     0.022
O6    0.990   0.003   1.412   -0.041     -0.033     0.002
P7    1.972   0.993   0.632   0.295      -0.178     -0.049
O8    2.505   0.387   -0.582  -0.044     -0.028     -0.085
O9    1.174   2.331   0.519   0.024      0.060      0.013
O10   3.027   1.394   1.724   4.565      -2.278     -0.473
H11   -3.347  -0.209  -0.887  0.011      -0.010     -0.003
H12   -2.283  -0.304  -2.303  0.001      0.006      -0.010
H13   -3.206  -1.744  -1.789  -0.005     -0.013     -0.001
H14   -0.103  -1.701  1.377   0.003      0.010      -0.011
H15   0.967   -1.489  -0.025  0.001      0.006      -0.004
H16   0.282   2.134   0.189   -0.034     -0.013     0.002
H17   4.022   0.837   1.552   -4.751     2.470      0.587

C=CC/C=C/[C@H]1C[C@H]1C#N:

atom  x (Å)   y (Å)   z (Å)   Fx (eV/Å)  Fy (eV/Å)  Fz (eV/Å)
C1    1.553   2.282   3.037   0.011      -0.002     -0.001
C2    1.102   1.193   2.416   -0.008     -0.015     -0.010
C3    1.622   0.693   1.098   -0.022     0.027      -0.013
C4    0.560   0.740   0.038   0.005      0.006      0.027
C5    0.064   -0.336  -0.573  -0.006     -0.016     -0.013
C6    -0.991  -0.279  -1.600  0.056      -0.008     0.010
C7    -0.982  -1.251  -2.741  1.882      -1.789     0.049
C8    -2.037  -1.384  -1.672  0.006      -0.044     -0.010
C9    -1.949  -2.480  -0.746  0.001      0.015      -0.004
N10   -1.853  -3.358  0.002   -0.002     -0.020     0.016
H11   1.136   2.605   3.979   0.000      0.004      0.001
H12   2.357   2.873   2.617   -0.005     -0.002     0.001
H13   0.293   0.620   2.856   0.004      0.008      -0.001
H14   2.475   1.305   0.798   0.009      0.006      0.002
H15   1.973   -0.335  1.202   0.005      -0.017     0.005
H16   0.168   1.722   -0.210  -0.002     0.000      0.001
H17   0.443   -1.321  -0.318  0.000      0.006      -0.001
H18   -1.378  0.709   -1.812  0.013      -0.013     -0.011
H19   -1.310  -0.914  -3.711  0.056      -0.052     -0.030
H20   -0.123  -2.070  -2.742  -2.013     1.912      -0.013
H21   -3.046  -1.089  -1.920  0.010      -0.006     -0.006